Vibrations (calculated, gas phase, harmonic):

C=C[C@@H](O)/C=C/[Si](C)(C)C, C8H16OSi:

Frequencies (harmonic, cm-1): 24, 63, 69, 103, 124, 152, 170, 174, 185, 187, 196, 229, 260, 304, 327, 352, 383, 429, 567, 624, 676, 700, 702, 710, 744, 751, 795, 811, 862, 866, 892, 908, 951, 1018, 1024, 1039, 1068, 1162, 1234, 1247, 1286, 1287, 1294, 1308, 1322, 1348, 1398, 1458, 1461, 1462, 1468, 1470, 1471, 1479, 1663, 1691, 2984, 3026, 3026, 3028, 3099, 3107, 3109, 3110, 3113, 3114, 3114, 3142, 3143, 3164, 3237, 3834
Zero-point energy: 137.7 kcal/mol
Entropy at 298.15 K (vibrations below 60 cm^-1 counted as 60): 499.9 J/(mol K)
Rotational constants (GHz): 1.799, 0.509, 0.462

C=C[C@@H](O)/C=C\[Si](C)(C)C, C8H16OSi:

Frequencies (harmonic, cm-1): 23, 58, 79, 110, 129, 148, 157, 169, 172, 204, 219, 235, 271, 296, 311, 359, 467, 506, 586, 629, 668, 678, 699, 701, 707, 743, 780, 783, 865, 865, 879, 946, 953, 1005, 1018, 1023, 1053, 1158, 1217, 1254, 1290, 1290, 1297, 1314, 1329, 1392, 1397, 1456, 1458, 1460, 1461, 1470, 1472, 1478, 1645, 1694, 3012, 3026, 3026, 3027, 3102, 3107, 3108, 3110, 3111, 3112, 3113, 3133, 3156, 3169, 3258, 3839
Zero-point energy: 137.9 kcal/mol
Entropy at 298.15 K (vibrations below 60 cm^-1 counted as 60): 495.0 J/(mol K)
Rotational constants (GHz): 2.031, 0.566, 0.541

C=C[C@@H](O)/C=C\c1ccc(N)cc1, C11H13NO:

Frequencies (harmonic, cm-1): 39, 64, 79, 120, 143, 169, 266, 283, 286, 307, 334, 377, 395, 421, 457, 480, 511, 591, 613, 638, 668, 684, 733, 763, 788, 834, 851, 856, 942, 952, 961, 984, 999, 1014, 1023, 1032, 1064, 1094, 1136, 1147, 1202, 1213, 1240, 1260, 1310, 1313, 1335, 1347, 1361, 1405, 1443, 1452, 1470, 1558, 1623, 1656, 1673, 1688, 1692, 3008, 3140, 3146, 3166, 3167, 3168, 3172, 3184, 3195, 3240, 3569, 3673, 3835
Zero-point energy: 135.8 kcal/mol
Entropy at 298.15 K (vibrations below 60 cm^-1 counted as 60): 463.9 J/(mol K)
Rotational constants (GHz): 1.636, 0.401, 0.368